# Calculated dissociation curves (gas phase, molecules kept rigid in the shapes that they have in contact, zero with the same shapes far apart, ±0.1 kcal/mol)

## C[NH3+] and C1CO1, H···O

distance (Å)	interaction energy (kcal/mol)
1.25	-10.5
1.45	-19.8
1.65	-21.8
1.85	-20.7
2.05	-18.6
2.35	-15.3
2.65	-12.4
3.15	-9.1
3.65	-6.9
4.65	-4.4
5.65	-3.0
7.65	-1.7

## OBCCl and CC=O, H···O

distance (Å)	interaction energy (kcal/mol)
1.42	-2.0
1.62	-7.2
1.82	-8.3
2.02	-7.8
2.22	-6.7
2.52	-5.0
2.82	-3.7
3.32	-2.3
3.82	-1.5
4.82	-0.7
5.82	-0.4
7.82	-0.2

## CO[SiH2]C=O and O=c1cc[nH]c(=O)[nH]1, O···H

distance (Å)	interaction energy (kcal/mol)
1.45	-3.2
1.65	-9.0
1.85	-10.3
2.05	-9.6
2.25	-8.3
2.55	-6.3
2.85	-4.7
3.35	-2.9
3.85	-1.9
4.85	-0.9
5.85	-0.5
7.85	-0.2